**Conformers of CC(=O)CCc1ccc(C(F)(F)F)cc1 (computed, isolated molecules, atoms numbered as in the SMILES, hydrogens last, ±0.4 kJ/mol)**

{"conformer": "1", "shape": "C1-C2-C4-C5 -161°; C2-C4-C5-C6 73°; C4-C5-C6-C7 83°; C8-C9-C10-F11 162°", "energy_above_the_lowest_kj_per_mol": 0.00}
{"conformer": "2", "shape": "C1-C2-C4-C5 158°; C2-C4-C5-C6 -72°; C4-C5-C6-C7 95°; C8-C9-C10-F11 -121°", "energy_above_the_lowest_kj_per_mol": 0.10}
{"conformer": "3", "shape": "C1-C2-C4-C5 -180°; C2-C4-C5-C6 -180°; C4-C5-C6-C7 -89°; C8-C9-C10-F11 -31°", "energy_above_the_lowest_kj_per_mol": 2.33}
{"conformer": "4", "shape": "C1-C2-C4-C5 94°; C2-C4-C5-C6 179°; C4-C5-C6-C7 91°; C8-C9-C10-F11 152°", "energy_above_the_lowest_kj_per_mol": 7.84}